# Conformers of C=C[C@@H](CC)C[C@H](C=C)C(F)(F)F, computed (isolated molecules, atoms numbered as in the SMILES, hydrogens last, ±0.1 kcal/mol)

| conformer | shape | energy above the lowest (kcal/mol) |
| --- | --- | --- |
| 1 | C1-C2-C3-C4 121°; C2-C3-C4-C5 -61°; C2-C3-C6-C7 176°; C3-C6-C7-C8 -59°; C6-C7-C8-C9 122° | 0.00 |
| 2 | C1-C2-C3-C4 114°; C2-C3-C4-C5 68°; C2-C3-C6-C7 178°; C3-C6-C7-C8 -63°; C6-C7-C8-C9 120° | 0.70 |
| 3 | C1-C2-C3-C4 121°; C2-C3-C4-C5 -65°; C2-C3-C6-C7 59°; C3-C6-C7-C8 -168°; C6-C7-C8-C9 -7° | 1.02 |
| 4 | C1-C2-C3-C4 120°; C2-C3-C4-C5 -175°; C2-C3-C6-C7 57°; C3-C6-C7-C8 -165°; C6-C7-C8-C9 117° | 1.10 |
| 5 | C1-C2-C3-C4 115°; C2-C3-C4-C5 60°; C2-C3-C6-C7 60°; C3-C6-C7-C8 -166°; C6-C7-C8-C9 116° | 1.87 |